## Cube of single atoms of Cl, Na and O, NaCl17O, computed

Start (Å):
Cl -0.04 -0.03 0.03
Cl 2.31 -0.06 0.00
Cl 4.71 -0.06 -0.05
Cl 4.92 2.11 0.05
Cl 4.83 4.36 0.08
Cl 3.07 4.91 0.08
Cl 0.96 4.91 -0.02
Cl 0.02 3.32 -0.03
Cl -0.09 -0.05 3.70
Cl 3.35 -0.02 4.88
Cl 4.79 0.70 4.90
Cl 4.94 3.08 4.90
Cl 4.47 4.89 4.92
Cl 1.97 4.87 4.80
Cl -0.06 4.66 4.86
Cl -0.08 2.38 4.88
O 4.87 0.02 2.46
Na 4.83 4.94 2.49
Cl -0.07 4.95 2.45

Relaxed: NaCl5O and 6 Cl2 (chlorine)
Energy released: 1307 kJ/mol, ±2%

Relaxed positions (Å):
Cl -0.69 -0.55 0.54
Cl 1.29 -0.38 0.46
Cl 4.55 -0.41 0.41
Cl 5.19 1.50 0.53
Cl 5.99 4.24 0.82
Cl 3.95 4.89 -0.60
Cl 0.41 4.67 -0.09
Cl 0.87 2.75 -0.21
Cl 0.28 0.15 4.13
Cl 3.52 0.21 4.25
Cl 5.49 0.52 4.17
Cl 5.01 3.62 4.54
Cl 4.59 5.58 4.60
Cl 1.59 4.90 5.72
Cl -0.22 4.32 6.32
Cl 0.29 2.02 3.45
O 2.93 2.21 1.90
Na 3.66 4.54 1.94
Cl 0.96 5.09 2.53

Heated to 2200 K, 1.5 ps at each temperature: Cl2O, 7 Cl2 and NaCl